**Bond dissociation enthalpy by substituent, computed (gas phase, 298.15 K, machine-learned potential, ±2 kJ/mol)**

| substituent | molecule | product | bond dissociation enthalpy (kJ/mol) |
| --- | --- | --- | --- |
| H | Cc1cccc(N)c1 | Cc1c[c]cc(N)c1 + [H] | 470 |
| benzyl | Nc1cccc(CCc2ccccc2)c1 | Nc1c[c]cc(CCc2ccccc2)c1 + [H] | 470 |
| allyl | C=CCCc1cccc(N)c1 | C=CCCc1c[c]cc(N)c1 + [H] | 470 |
| carboxymethyl | Nc1cccc(CCC(=O)O)c1 | Nc1c[c]cc(CCC(=O)O)c1 + [H] | 470 |
| methoxymethyl | COCCc1cccc(N)c1 | COCCc1c[c]cc(N)c1 + [H] | 470 |
| hydroxymethyl | Nc1cccc(CCO)c1 | Nc1c[c]cc(CCO)c1 + [H] | 470 |
| fluoromethyl | Nc1cccc(CCF)c1 | Nc1c[c]cc(CCF)c1 + [H] | 471 |
| formyl | Nc1cccc(CC=O)c1 | Nc1c[c]cc(CC=O)c1 + [H] | 471 |